# Vibrations of C1C[C@H]2CSC[C@]2(CN2CC[C@@H]3CC[C@H]3C2)CCS1, C16H27NS2 (calculated, gas phase, harmonic)

Vibrational wavenumbers, cm⁻¹: 34, 42, 51, 77, 118, 145, 166, 174, 212, 220, 243, 255, 288, 300, 315, 337, 367, 378, 395, 422, 424, 445, 481, 502, 517, 526, 570, 583, 646, 665, 706, 724, 756, 767, 777, 799, 819, 828, 866, 896, 905, 910, 914, 922, 943, 950, 970, 979, 987, 1000, 1005, 1042, 1046, 1053, 1082, 1088, 1097, 1117, 1140, 1141, 1152, 1153, 1163, 1170, 1172, 1175, 1193, 1202, 1216, 1231, 1236, 1248, 1258, 1261, 1275, 1280, 1284, 1286, 1294, 1308, 1318, 1328, 1339, 1345, 1350, 1372, 1377, 1390, 1394, 1400, 1407, 1420, 1435, 1467, 1486, 1487, 1489, 1491, 1494, 1499, 1503, 1507, 1511, 1512, 1518, 2911, 2922, 2994, 3009, 3021, 3028, 3036, 3042, 3043, 3050, 3052, 3053, 3057, 3061, 3062, 3062, 3067, 3072, 3084, 3086, 3087, 3103, 3111, 3113, 3117, 3120, 3131
Zero-point energy: 1083 kJ/mol
Entropy at 298.15 K (vibrations below 60 cm^-1 counted as 60): 558.4 J/(mol K)
Rotational constants (GHz): 0.504, 0.193, 0.158